## Vibrations of O=C(Nc1ncn[nH]1)[C@@H]1C[C@@H]2OCSC[C@H]21, C9H12N4O2S, computed (isolated molecules, harmonic)

Harmonic vibrations (cm^-1): 10, 48, 62, 101, 127, 162, 180, 239, 276, 303, 330, 343, 374, 380, 413, 492, 525, 541, 621, 624, 683, 708, 724, 731, 746, 749, 807, 848, 885, 896, 904, 946, 974, 978, 1024, 1042, 1058, 1063, 1083, 1106, 1116, 1157, 1161, 1192, 1198, 1216, 1226, 1238, 1245, 1276, 1293, 1294, 1306, 1313, 1341, 1371, 1412, 1429, 1451, 1481, 1485, 1503, 1511, 1573, 1639, 1744, 2956, 3017, 3048, 3072, 3082, 3087, 3117, 3143, 3158, 3277, 3644, 3647
Zero-point energy: 583.3 kJ/mol
Entropy at 298.15 K (vibrations below 60 cm^-1 counted as 60): 489.0 J/(mol K)
Rotational constants (GHz): 1.508, 0.188, 0.182